Conformers of CC(C)(C)CSC(=O)CS(C)(=O)=O, computed (isolated molecules, atoms numbered as in the SMILES, hydrogens last, ±0.4 kJ/mol)

conformer: shape | ΔE (kJ/mol)
1: C1-C2-C5-S6 -179°; C2-C5-S6-C7 -98°; C5-S6-C7-O8 -4°; S6-C7-C9-S10 -107°; C7-C9-S10-C11 -69° | 0.0
2: C1-C2-C5-S6 179°; C2-C5-S6-C7 101°; C5-S6-C7-O8 -1°; S6-C7-C9-S10 -113°; C7-C9-S10-C11 -69° | 3.9
3: C1-C2-C5-S6 179°; C2-C5-S6-C7 179°; C5-S6-C7-O8 1°; S6-C7-C9-S10 109°; C7-C9-S10-C11 68° | 8.3